# Calculated reaction enthalpies from bond strengths (isolated molecules, 298.15 K, bond dissociation enthalpies in kcal/mol, from a machine-learned potential, ±0.6 kcal/mol)

CC(=O)OCC(N)c1ccc(C)cc1 + [H][H] → Cc1ccc(C(C)N)cc1 + CC(=O)O: ΔH -16.7 kcal/mol
  broken: C-O in CC(=O)OCC(N)c1ccc(C)cc1 90.7, H-H in [H][H] 104.1
  formed: C-H in Cc1ccc(C(C)N)cc1 102.2, O-H in CC(=O)O 109.3